## Geometry, calculated (gas phase, Å, at the energy minimum)

32
C12H18SSi
H 4.148 1.481 -1.426
H -0.283 1.679 0.002
H -3.557 -1.137 1.144
C 0.127 1.337 0.954
H -0.166 2.037 1.734
S -1.043 -0.361 2.757
C -1.755 -2.119 -2.305
C 1.633 1.267 0.845
C 3.663 1.349 -0.469
H -0.951 -1.728 -2.930
H -1.727 1.136 -1.990
H -4.340 -1.782 -0.304
C 3.785 0.944 1.898
C 2.401 1.022 1.984
H 1.689 1.624 -1.268
C -3.401 -1.741 0.250
C -0.418 -1.011 0.169
H -3.156 -2.753 0.576
H 5.497 1.048 0.603
H 1.906 0.889 2.938
Si -2.048 -1.036 -0.814
C -2.500 0.693 -1.359
C -0.442 -0.027 1.277
H -1.486 -3.133 -2.007
H -3.425 0.671 -1.938
C 2.276 1.427 -0.380
H 0.393 -0.790 -0.530
C 4.420 1.107 0.670
H -2.655 -2.181 -2.919
H -2.662 1.352 -0.505
H 4.369 0.758 2.788
H -0.291 -2.023 0.556

Structure: C[Si](C)(C)CC(=S)Cc1ccccc1

26
C9H14OSSi
H -3.500 0.819 1.118
H 3.610 -2.300 -2.474
H -1.569 1.607 -1.088
H 3.230 0.396 -2.125
C 0.137 -0.816 1.586
C -2.798 0.059 1.463
C 2.708 -1.793 -2.183
H -3.076 -0.890 1.004
Si -1.040 0.527 1.047
H -2.924 -0.043 2.543
C 0.428 0.951 -1.318
H -0.661 2.056 2.943
H -0.115 -1.773 1.129
O 0.584 -1.445 -1.586
C 1.208 -0.225 -1.639
C 1.507 -2.374 -1.916
H 1.166 -0.574 1.311
H 0.427 2.442 1.605
H -1.403 -0.158 -1.293
C -0.963 0.734 -0.845
H -1.259 2.943 1.537
H 0.102 -0.937 2.670
S 1.109 2.442 -1.419
C -0.591 2.142 1.857
C 2.516 -0.398 -2.005
H 1.167 -3.394 -1.922

Structure: C[Si](C)(C)CC(=S)c1ccco1

20
C9H9BrS
H -3.718 -0.042 -0.278
H -3.319 0.774 -1.784
H -1.648 1.645 1.396
C 0.470 -0.453 -1.043
Br 2.082 -1.823 2.710
C -3.118 0.757 -0.714
S 3.266 -2.873 0.071
C -0.872 -0.216 -1.312
H -3.460 1.698 -0.286
C -1.059 1.052 0.708
H 1.063 -1.043 -1.730
H -1.315 -0.619 -2.214
C -1.658 0.536 -0.439
C 2.517 -0.221 0.399
C 1.062 0.064 0.108
H 2.890 0.473 1.152
C 2.691 -1.630 0.903
H 3.112 -0.121 -0.507
C 0.285 0.818 0.982
H 0.730 1.224 1.880

Structure: Cc1ccc(CC(=S)Br)cc1

21
C10H9NS
H 2.784 2.826 0.265
H 2.138 2.553 1.879
H 2.624 0.514 -0.530
C -1.495 -1.615 -1.082
H -0.836 2.481 1.028
H -1.008 -2.154 -1.896
C -0.618 -0.473 -0.623
C 1.555 0.545 -0.361
H 1.212 -1.332 -1.341
C -1.731 -2.574 0.059
H -2.251 0.635 0.222
S -3.147 -2.799 0.813
N 0.395 -3.874 0.799
C -0.382 1.645 0.512
C 0.999 1.629 0.314
H 1.344 3.694 0.803
C 1.864 2.739 0.840
H -2.462 -1.254 -1.423
C -0.562 -3.296 0.491
C -1.182 0.606 0.055
C 0.759 -0.497 -0.823

Structure: Cc1ccc(CC(=S)C#N)cc1